Geometry and vibrations of O[C@@H]1[C@H]2CCC[C@@H]12, C6H10O, computed (gas phase, Å, at the energy minimum):

Vibrational wavenumbers, cm⁻¹: 220, 255, 270, 304, 329, 442, 631, 635, 812, 850, 868, 894, 912, 930, 983, 1023, 1039, 1063, 1093, 1112, 1160, 1189, 1192, 1211, 1267, 1300, 1311, 1314, 1342, 1356, 1362, 1478, 1497, 1500, 1519, 3042, 3045, 3060, 3085, 3090, 3112, 3120, 3185, 3199, 3836
Zero-point energy: 4.118 eV
Entropy at 298.15 K (vibrations below 60 cm^-1 counted as 60): 326.7 J/(mol K)
Rotational constants (GHz): 5.412, 2.170, 1.846

17
O[C@@H]1[C@H]2CCC[C@@H]12
O -0.7815 -2.2944 -1.2741
C -0.6365 -1.1782 -0.4403
C -0.0721 0.0260 -1.1139
C -0.3982 1.3785 -0.5198
C -0.1706 1.2070 0.9911
C 0.9356 0.1458 1.1164
C 0.7583 -0.7382 -0.0994
H -0.5852 -3.0770 -0.7555
H -1.4288 -1.0535 0.2906
H 0.1298 -0.0738 -2.1698
H 0.2944 2.1182 -0.9251
H -1.4103 1.7138 -0.7468
H -1.0839 0.8466 1.4638
H 0.0936 2.1424 1.4807
H 1.9193 0.6166 1.0724
H 0.8735 -0.4000 2.0585
H 1.5625 -1.3799 -0.4289